Letter cut from silver, Ag22, calculated:

Root-mean-square spreads of the atoms along three axes (Å): as cut 4.1 × 2.4 × 1.0, relaxed 2.6 × 1.9 × 1.3

Energy released: 9.2 eV, error not measured